Calculated conformers of CC(=O)Nc1cccc(C(C)(C)C)c1 (isolated molecules, atoms numbered as in the SMILES, hydrogens last, ±0.4 kJ/mol)

conformer  shape                                                   energy above the lowest (kJ/mol)
1          C1-C2-N4-C5 -177°; C2-N4-C5-C6 179°; C8-C9-C10-C11 0°   0.00
2          C1-C2-N4-C5 -178°; C2-N4-C5-C6 -2°; C8-C9-C10-C11 180°  1.65
3          C1-C2-N4-C5 0°; C2-N4-C5-C6 133°; C8-C9-C10-C11 -179°   10.07
4          C1-C2-N4-C5 3°; C2-N4-C5-C6 -51°; C8-C9-C10-C11 122°    10.82
5          C1-C2-N4-C5 0°; C2-N4-C5-C6 0°; C8-C9-C10-C11 60°       15.79